Geometry of C[C@@H](B(O)O)c1nn[nH]c1C[C@@H]1C[C@](C)(C(N)=O)[C@H]1OCS, C12H21BN4O4S (computed, isolated molecules, Å, at the energy minimum)

43
C[C@@H](B(O)O)c1nn[nH]c1C[C@@H]1C[C@](C)(C(N)=O)[C@H]1OCS
C 0.987 -1.728 -3.105
C -0.188 -2.283 -2.303
B 0.268 -3.177 -1.070
O -0.550 -3.422 -0.007
O 1.525 -3.700 -1.064
C -1.188 -1.261 -1.850
N -2.397 -1.690 -1.374
N -3.104 -0.668 -0.978
N -2.359 0.414 -1.193
C -1.143 0.112 -1.723
C -0.073 1.140 -1.875
C 0.755 1.302 -0.598
C 1.288 0.059 0.161
C 0.924 0.751 1.502
C 2.104 1.468 2.136
C 0.138 0.006 2.563
N 0.073 -1.342 2.480
O -0.418 0.628 3.457
C 0.004 1.691 0.671
O -0.045 3.064 0.918
C -0.928 3.431 1.954
S -2.682 3.071 1.610
H 0.644 -1.141 -3.957
H 1.598 -2.547 -3.478
H 1.635 -1.102 -2.493
H -0.745 -2.968 -2.954
H -1.435 -3.058 -0.161
H 1.672 -4.269 -0.305
H -2.707 1.317 -0.907
H 0.571 0.879 -2.712
H -0.525 2.106 -2.113
H 1.557 2.019 -0.772
H 2.334 -0.203 0.019
H 0.664 -0.810 -0.044
H 2.604 2.103 1.406
H 1.769 2.091 2.963
H 2.824 0.743 2.516
H 0.339 -1.849 1.656
H -0.531 -1.807 3.135
H -1.007 1.275 0.670
H -0.845 4.508 2.049
H -0.675 2.934 2.890
H -2.730 1.911 2.278

Rotational constants (GHz): 0.386, 0.204, 0.180